## Geometry of COC(=O)[C@H](C)CCOC(C)=O, C8H14O4 (calculated, isolated molecules, Å, at the energy minimum)

26
COC(=O)[C@H](C)CCOC(C)=O C8H14O4
C -0.499 0.483 -3.722
O -0.153 0.851 -2.383
C 0.521 -0.089 -1.701
O 0.798 -1.169 -2.163
C 0.914 0.402 -0.328
C 2.206 1.211 -0.459
C 1.094 -0.759 0.640
C -0.161 -1.576 0.864
O -1.256 -0.754 1.316
C -1.264 -0.460 2.628
C -2.422 0.430 2.971
O -0.436 -0.855 3.409
H 0.398 0.284 -4.303
H -1.038 1.331 -4.127
H -1.125 -0.406 -3.720
H 0.118 1.060 0.021
H 3.009 0.581 -0.842
H 2.076 2.056 -1.133
H 2.507 1.590 0.516
H 1.443 -0.370 1.597
H 1.864 -1.431 0.256
H 0.017 -2.359 1.597
H -0.514 -2.016 -0.065
H -2.234 1.425 2.571
H -3.335 0.057 2.514
H -2.527 0.486 4.048

Rotational constants (GHz): 1.570, 0.470, 0.437